# Tautomeric equilibria, calculated (isolated molecules, 298.15 K, machine-learned potential, ±2 kJ/mol)

| tautomer A | tautomer B | ΔH (A to B) (kJ/mol) | ΔG (A to B) (kJ/mol) | B at equilibrium (%) |
| --- | --- | --- | --- | --- |
| C=C(O)Nc1cccc(NC(O)=CC#N)c1 | CC(=O)Nc1cccc(NC(=O)CC#N)c1 | -163.3 | -165.6 | >99 |
| CC(=O)Nc1cccc(NC(O)=CC#N)c1 | CC(=O)Nc1cccc(NC(=O)CC#N)c1 | -63.3 | -63.9 | >99 |
| CC(O)=Nc1cccc(NC(O)=CC#N)c1 | CC(=O)Nc1cccc(NC(=O)CC#N)c1 | -105.5 | -107.1 | >99 |
| C=C(O)Nc1cccc(N=C(O)CC#N)c1 | CC(=O)Nc1cccc(NC(=O)CC#N)c1 | -154.4 | -157.7 | >99 |
| NCC1CCC(=O)C(=CO)C1 | NCC1CCC(=O)C(C=O)C1 | 15.4 | 11.2 | 1 |
| NCC1CCC(O)=C(C=O)C1 | NCC1CCC(=O)C(C=O)C1 | 19.3 | 14.7 | <1 |
| NCC1CC=C(O)C(C=O)C1 | NCC1CCC(=O)C(C=O)C1 | -34.0 | -36.1 | >99 |
| NCC1CC=C(O)C(=CO)C1 | NCC1CCC(=O)C(C=O)C1 | -43.4 | -46.3 | >99 |